**Bond strengths (calculated, gas phase, 298.15 K, some bonds left out, ±0.02 eV)**

COc1nnc(F)s1:

{"bond": "C-O", "radicals_formed": "[CH3] + [O]c1nnc(F)s1", "bond_dissociation_enthalpy_ev": 2.698}
{"bond": "C-O", "radicals_formed": "C[O] + Fc1nn[c]s1", "bond_dissociation_enthalpy_ev": 4.592}
{"bond": "C-F", "radicals_formed": "COc1nn[c]s1 + [F]", "bond_dissociation_enthalpy_ev": 5.314}
{"bond": "C-H", "radicals_formed": "[CH2]Oc1nnc(F)s1 + [H]", "bond_dissociation_enthalpy_ev": 4.357}

COc1nnc(S)[nH]1:

{"bond": "C-O", "radicals_formed": "[CH3] + [O]c1nnc(S)[nH]1", "bond_dissociation_enthalpy_ev": 2.506}
{"bond": "C-O", "radicals_formed": "C[O] + Sc1nn[c][nH]1", "bond_dissociation_enthalpy_ev": 4.812}
{"bond": "C-S", "radicals_formed": "COc1nn[c][nH]1 + [SH]", "bond_dissociation_enthalpy_ev": 4.009}
{"bond": "C-H", "radicals_formed": "[CH2]Oc1nnc(S)[nH]1 + [H]", "bond_dissociation_enthalpy_ev": 4.341}
{"bond": "S-H", "radicals_formed": "COc1nnc([S])[nH]1 + [H]", "bond_dissociation_enthalpy_ev": 3.320}
{"bond": "N-H", "radicals_formed": "COC1=NN=C(S)[N]1 + [H]", "bond_dissociation_enthalpy_ev": 3.688}

COc1nnc(SC)s1:

{"bond": "C-O", "radicals_formed": "[CH3] + CSc1nnc([O])s1", "bond_dissociation_enthalpy_ev": 2.512}
{"bond": "C-O", "radicals_formed": "C[O] + CSc1nn[c]s1", "bond_dissociation_enthalpy_ev": 4.549}
{"bond": "C-S", "radicals_formed": "COc1nn[c]s1 + C[S]", "bond_dissociation_enthalpy_ev": 3.826}
{"bond": "C-S", "radicals_formed": "COc1nnc([S])s1 + [CH3]", "bond_dissociation_enthalpy_ev": 2.961}
{"bond": "C-H", "radicals_formed": "[CH2]Oc1nnc(SC)s1 + [H]", "bond_dissociation_enthalpy_ev": 4.340}
{"bond": "C-H", "radicals_formed": "[CH2]Sc1nnc(OC)s1 + [H]", "bond_dissociation_enthalpy_ev": 4.164}

COc1nnc[nH]1:

{"bond": "C-O", "radicals_formed": "[CH3] + [O]c1nnc[nH]1", "bond_dissociation_enthalpy_ev": 2.689}
{"bond": "C-O", "radicals_formed": "C[O] + [c]1nnc[nH]1", "bond_dissociation_enthalpy_ev": 4.817}
{"bond": "C-H", "radicals_formed": "[CH2]Oc1nnc[nH]1 + [H]", "bond_dissociation_enthalpy_ev": 4.336}
{"bond": "C-H", "radicals_formed": "COc1nn[c][nH]1 + [H]", "bond_dissociation_enthalpy_ev": 5.116}
{"bond": "N-H", "radicals_formed": "COC1=NN=C[N]1 + [H]", "bond_dissociation_enthalpy_ev": 4.033}

COc1nncc(N=Cn2ccc(Br)n2)c1C(O)(Cl)S(N)(=O)=O:

{"bond": "C-O", "radicals_formed": "[CH3] + NS(=O)(=O)C(O)(Cl)c1c(N=Cn2ccc(Br)n2)cnnc1[O]", "bond_dissociation_enthalpy_ev": 3.108}
{"bond": "C-O", "radicals_formed": "C[O] + NS(=O)(=O)C(O)(Cl)c1[c]nncc1N=Cn1ccc(Br)n1", "bond_dissociation_enthalpy_ev": 4.547}
{"bond": "C-N", "radicals_formed": "COc1nnc[c]c1C(O)(Cl)S(N)(=O)=O + [N]=Cn1ccc(Br)n1", "bond_dissociation_enthalpy_ev": 4.202}
{"bond": "C-N", "radicals_formed": "[CH]=Nc1cnnc(OC)c1C(O)(Cl)S(N)(=O)=O + BrC1=N[N]C=C1", "bond_dissociation_enthalpy_ev": 4.406}
{"bond": "C-Br", "radicals_formed": "COc1nncc(N=Cn2cc[c]n2)c1C(O)(Cl)S(N)(=O)=O + [Br]", "bond_dissociation_enthalpy_ev": 3.667}
{"bond": "C-C", "radicals_formed": "COc1[c]c(N=Cn2ccc(Br)n2)cnn1 + NS(=O)(=O)[C](O)Cl", "bond_dissociation_enthalpy_ev": 4.150}
{"bond": "C-O", "radicals_formed": "COc1nncc(N=Cn2ccc(Br)n2)c1[C](Cl)S(N)(=O)=O + [OH]", "bond_dissociation_enthalpy_ev": 3.846}
{"bond": "C-Cl", "radicals_formed": "COc1nncc(N=Cn2ccc(Br)n2)c1[C](O)S(N)(=O)=O + [Cl]", "bond_dissociation_enthalpy_ev": 2.961}
{"bond": "C-S", "radicals_formed": "COc1nncc(N=Cn2ccc(Br)n2)c1[C](O)Cl + N[S](=O)=O", "bond_dissociation_enthalpy_ev": 2.269}
{"bond": "N-S", "radicals_formed": "COc1nncc(N=Cn2ccc(Br)n2)c1C(O)(Cl)[S](=O)=O + [NH2]", "bond_dissociation_enthalpy_ev": 3.395}
{"bond": "C-H", "radicals_formed": "[CH2]Oc1nncc(N=Cn2ccc(Br)n2)c1C(O)(Cl)S(N)(=O)=O + [H]", "bond_dissociation_enthalpy_ev": 4.376}
{"bond": "C-H", "radicals_formed": "COc1nn[c]c(N=Cn2ccc(Br)n2)c1C(O)(Cl)S(N)(=O)=O + [H]", "bond_dissociation_enthalpy_ev": 4.807}
{"bond": "C-H", "radicals_formed": "COc1nncc(N=[C]n2ccc(Br)n2)c1C(O)(Cl)S(N)(=O)=O + [H]", "bond_dissociation_enthalpy_ev": 4.634}
{"bond": "C-H", "radicals_formed": "COc1nncc(N=Cn2[c]cc(Br)n2)c1C(O)(Cl)S(N)(=O)=O + [H]", "bond_dissociation_enthalpy_ev": 5.262}
{"bond": "C-H", "radicals_formed": "COc1nncc(N=Cn2c[c]c(Br)n2)c1C(O)(Cl)S(N)(=O)=O + [H]", "bond_dissociation_enthalpy_ev": 5.289}
{"bond": "N-H", "radicals_formed": "COc1nncc(N=Cn2ccc(Br)n2)c1C(O)(Cl)S([NH])(=O)=O + [H]", "bond_dissociation_enthalpy_ev": 4.763}

COc1nncc(S(C)(=O)=O)n1:

{"bond": "C-O", "radicals_formed": "[CH3] + CS(=O)(=O)c1cnnc([O])n1", "bond_dissociation_enthalpy_ev": 3.130}
{"bond": "C-O", "radicals_formed": "C[O] + CS(=O)(=O)c1cnn[c]n1", "bond_dissociation_enthalpy_ev": 4.758}
{"bond": "C-S", "radicals_formed": "COc1n[c]cnn1 + C[S](=O)=O", "bond_dissociation_enthalpy_ev": 3.059}
{"bond": "C-S", "radicals_formed": "COc1nncc([S](=O)=O)n1 + [CH3]", "bond_dissociation_enthalpy_ev": 3.207}
{"bond": "C-H", "radicals_formed": "COc1nn[c]c(S(C)(=O)=O)n1 + [H]", "bond_dissociation_enthalpy_ev": 4.872}
{"bond": "C-H", "radicals_formed": "[CH2]S(=O)(=O)c1cnnc(OC)n1 + [H]", "bond_dissociation_enthalpy_ev": 4.545}

COc1nnccc1C:

{"bond": "C-O", "radicals_formed": "[CH3] + Cc1ccnnc1[O]", "bond_dissociation_enthalpy_ev": 3.263}
{"bond": "C-O", "radicals_formed": "C[O] + Cc1[c]nncc1", "bond_dissociation_enthalpy_ev": 4.567}
{"bond": "C-C", "radicals_formed": "COc1[c]ccnn1 + [CH3]", "bond_dissociation_enthalpy_ev": 4.563}
{"bond": "C-H", "radicals_formed": "[CH2]Oc1nnccc1C + [H]", "bond_dissociation_enthalpy_ev": 4.297}
{"bond": "C-H", "radicals_formed": "COc1nn[c]cc1C + [H]", "bond_dissociation_enthalpy_ev": 4.738}
{"bond": "C-H", "radicals_formed": "COc1nnc[c]c1C + [H]", "bond_dissociation_enthalpy_ev": 4.850}
{"bond": "C-H", "radicals_formed": "[CH2]c1ccnnc1OC + [H]", "bond_dissociation_enthalpy_ev": 3.906}

COc1nncn1C:

{"bond": "C-O", "radicals_formed": "[CH3] + Cn1cnnc1[O]", "bond_dissociation_enthalpy_ev": 2.621}
{"bond": "C-O", "radicals_formed": "C[O] + Cn1[c]nnc1", "bond_dissociation_enthalpy_ev": 4.832}
{"bond": "C-N", "radicals_formed": "COC1=NN=C[N]1 + [CH3]", "bond_dissociation_enthalpy_ev": 3.373}
{"bond": "C-H", "radicals_formed": "[CH2]Oc1nncn1C + [H]", "bond_dissociation_enthalpy_ev": 4.328}
{"bond": "C-H", "radicals_formed": "COc1nn[c]n1C + [H]", "bond_dissociation_enthalpy_ev": 5.108}
{"bond": "C-H", "radicals_formed": "[CH2]n1cnnc1OC + [H]", "bond_dissociation_enthalpy_ev": 4.142}